## Computed geometry (gas phase, Å, at the energy minimum)

27
C11H16
H -2.2857 1.2582 1.1549
C 0.4586 1.7125 -0.1225
H 1.9107 -1.9767 -0.2611
C 2.2527 0.0749 -0.8681
H -0.1090 2.5983 -0.4115
H -0.2874 -2.4634 1.6501
C 1.3267 -1.1068 -0.5675
C -1.2852 0.2605 -1.0619
H 2.9283 -0.1723 -1.6881
C -1.7745 -0.8269 1.6860
H -2.5537 -0.1452 -2.8982
H 0.7706 -1.3877 -1.4660
H -0.8507 1.0944 2.1692
H -1.7834 -0.9856 2.7630
H 2.1728 2.1781 -1.3477
H 2.8784 0.2602 0.0107
H -2.7689 -1.0698 1.3171
C 0.3513 -0.7080 0.5213
C -0.4786 0.5326 0.1366
C 1.4773 1.3499 -1.2045
C -0.7031 -1.7044 0.9887
H 0.9747 1.9405 0.8148
H 0.9335 -0.3936 1.3976
C -1.9599 0.0449 -2.0391
H 0.9483 1.2115 -2.1504
H -1.1317 -2.2151 0.1257
C -1.4121 0.6391 1.3509
SMILES: C#C[C@]12CCCC[C@@H]1CCC2

23
C9H13N
H 2.0759 -0.2950 -1.5647
H 2.2028 -1.7614 0.3135
H -0.3612 2.1461 0.3692
C 2.8400 1.4716 1.1855
C -1.6097 0.9028 -0.8542
H -3.1496 -0.3305 0.0306
C 1.8877 0.9794 0.6302
H 3.6737 1.9065 1.6782
C -0.2465 1.4634 -0.4767
H -1.5326 0.3366 -1.7848
H -1.2529 -1.7592 -0.5975
H 0.1906 2.0395 -1.2950
H 0.4035 -0.8623 1.7614
N 1.1837 -0.5424 -1.1546
H 0.9064 -2.6186 -0.5713
C 1.2320 -1.6572 -0.1755
H -2.3003 1.7283 -1.0297
C 0.7458 0.3811 -0.0720
C 0.2228 -0.8794 0.6892
H -2.1560 0.5304 1.1963
H -1.6008 -1.9307 1.1142
C -1.2264 -1.2357 0.3608
C -2.1287 -0.0135 0.2468
SMILES: C#C[C@]12CCCC[C@H]1CN2

55
C18H32FN3O
H 0.1359 0.9454 -2.4093
H 1.3341 1.3723 -1.2141
C 1.7383 -1.8324 3.0448
C -2.0969 1.3644 -1.1353
H 1.7955 -1.7737 0.3810
H 0.2954 1.6116 1.3616
H 1.2851 -2.8255 2.9467
N 1.9067 -1.0242 -1.9724
H -0.3039 -1.9732 1.4238
H -2.0858 1.5776 -2.2057
C -0.3456 3.0343 -0.7865
H 2.4781 -1.2768 -3.9555
C -0.6853 1.6174 -0.5711
C -3.1457 1.9650 1.0680
H -1.7388 2.0097 2.7148
H 1.5666 -2.9178 -2.1989
H -3.4694 0.9409 1.2737
H 0.2258 -3.3224 -0.2859
H 3.9450 -0.8486 -2.2802
C -1.7503 2.2053 1.6403
C 0.3976 0.8282 -1.3559
H 3.2416 0.6169 -1.5990
C -0.1012 -3.1009 -1.3089
F -1.0139 -1.5323 4.0448
C -0.6870 1.3420 0.9583
N 0.7929 -0.7618 2.7449
H 0.2296 5.1989 -1.1478
O 0.8518 -3.5719 -2.2419
H 3.4902 -0.8183 -0.5857
H -2.3300 0.3080 -1.0102
C 1.7155 -0.7376 -3.3942
C 1.1998 -0.8613 0.3493
H 2.5986 -1.7757 2.3834
H -2.9746 3.2622 -0.6374
C 3.2013 -0.4798 -1.5753
H 1.8126 0.3277 -3.6335
C -0.0359 4.1848 -0.9796
C 0.1220 -0.9626 1.4304
H 0.7476 -1.0909 -3.7344
H -4.1426 1.9676 -0.8488
H -1.2455 -1.3881 -0.7743
H -3.8609 2.6212 1.5653
H -1.0141 -3.6711 -1.4791
C -0.0745 -0.4920 3.8135
H 0.4939 -0.3890 4.7341
C -3.1606 2.2045 -0.4373
N -0.9699 -0.0664 1.1935
H -0.7747 -1.4220 -2.4584
C -0.4192 -1.6157 -1.4450
H -1.4823 3.2538 1.5058
H -0.6668 0.3973 3.6271
C 0.7338 -0.6578 -1.0989
H 2.0941 -1.7175 4.0663
H 1.8613 -0.0403 0.6322
H -1.7155 -0.2098 1.8568
SMILES: C#C[C@]12CCCC[C@H]1N[C@H](N(C)CF)C[C@](CCO)(N(C)C)C2

55
C18H32FN3O
H -2.4357 0.9970 2.8121
C -0.3784 0.6439 1.2183
H -3.5245 2.0064 -1.0471
H -0.8128 2.0071 -0.9562
C 1.6169 -0.2431 -3.9399
H -0.6721 0.8284 2.2490
H -4.0636 1.5321 2.3265
H 2.1066 -0.8842 -4.6740
H -4.6727 1.9151 0.2977
C 1.6898 1.1193 -1.2650
H -0.0137 1.8882 -3.2268
C -0.5092 0.9161 -3.3129
H -1.2018 -1.9450 1.2048
H 0.9741 -1.0649 3.8011
H -4.1428 0.4362 -0.5229
C 2.6911 -1.4189 2.0685
C 2.2937 2.1619 -1.1871
H -1.5458 1.1080 -3.5893
H -1.3467 -0.7942 3.4125
H 0.1921 0.6090 -5.3256
N -1.2730 1.1075 -1.0473
H 1.6243 1.7153 2.3250
N 1.6609 -0.3875 2.1243
C -0.5149 0.2541 -1.9376
C 0.9263 -0.1151 -1.4656
C -0.7324 -1.6865 3.2626
H 3.2952 -1.3529 2.9733
C 2.3211 0.9128 2.1045
C 0.4984 -0.6140 1.2072
H 3.3659 -1.3025 1.2105
O 0.3484 -1.7049 4.1749
H 2.8414 3.0668 -1.0887
C -1.5841 0.5814 0.2655
H 3.0722 0.9071 2.8943
H -1.3655 -2.5400 3.5025
H 2.8238 1.1283 1.1569
N -2.7285 1.3536 0.7842
H 0.2048 1.5082 0.9060
C -0.3017 -1.8013 1.8054
C 0.1943 0.0801 -4.3720
H 2.2004 0.6782 -3.8759
C -3.8269 1.4283 -0.1837
C -3.1987 0.9383 2.0451
H 1.8829 -1.5211 -0.1751
H 1.0712 -1.8840 -2.6691
H 2.6285 -1.1718 -2.2684
H -0.3577 -0.8525 -4.5244
C 0.9001 -1.0531 -0.2336
F -3.6345 -0.4108 2.0444
C 1.6116 -0.9354 -2.5868
H 0.2221 -1.8604 -0.5254
H 0.2806 -2.7183 1.6921
H -1.0535 -0.6982 -2.0126
H -1.8998 -0.4566 0.1047
H 2.2521 -2.4113 2.0390
SMILES: C#C[C@]12CCCC[C@@H]1N[C@H](N(C)CF)C[C@](CCO)(N(C)C)C2

45
C16H25FN2O
C -2.3922 3.9421 0.3643
H 0.2840 0.5737 0.8899
C 3.4971 -0.0472 1.6441
H 4.4107 -1.8114 -0.6907
H -3.1274 -1.4111 -0.3253
H 0.3773 -1.5128 1.9450
H -0.7044 2.1230 -0.8771
C 3.1366 -3.5557 -0.6902
H 4.2793 -2.6118 -2.2638
H -2.9968 4.8503 0.3571
C -2.0770 -1.2734 -0.5773
C -2.1377 1.0052 0.2838
H -2.0202 -0.9797 -1.6346
H -1.5678 -2.2266 -0.4529
C -2.7472 3.0782 1.5692
H -2.5819 3.6292 2.4960
C -1.9350 1.7857 1.5795
H -2.2189 1.1520 2.4207
C 1.8071 -1.7564 0.4606
H 4.1550 0.6360 2.1212
H 0.9140 -2.2824 -1.3628
N -1.4910 -0.3087 0.3352
O 2.7242 -1.3997 -1.8055
H 2.9464 -3.2987 1.4699
H 3.9486 -4.2401 -0.4459
C 1.5701 -1.4671 -1.0266
C 0.7114 -0.2180 -1.0262
H -2.3042 3.7788 -1.7906
N 0.4414 -1.5558 0.9365
C -2.5843 3.1654 -0.9332
F 1.4917 0.9257 -1.0335
H -3.6446 2.9206 -1.0509
C 2.7544 -0.8070 1.0727
H 1.4716 -3.8559 0.6786
H -3.2091 0.7857 0.2130
H -1.9320 1.3217 -1.8507
H -1.3467 4.2549 0.4422
C -0.0496 -0.3042 0.3317
C -1.7686 1.8749 -0.9231
H -0.8784 2.0387 1.7037
H 2.4949 -4.0715 -1.4056
C 3.7285 -2.3281 -1.3697
H -3.8130 2.8328 1.5327
C 2.3323 -3.1955 0.5770
H 0.0516 -0.1560 -1.8882
SMILES: C#C[C@]12CCCO[C@@H]1[C@H](F)[C@@H](N(C)C1CCCCC1)N2

43
C17H22O2S2
C 1.3787 1.1038 -3.1825
H 1.9388 -1.4836 -0.1422
C -1.9298 0.2530 3.9743
H -0.0149 0.8823 -0.6654
H 1.0446 1.0767 1.2133
H -3.4360 -0.8043 2.3943
C -1.4734 -0.1139 1.4885
H -2.3774 -2.0900 1.6121
O -1.5622 0.6329 -2.8671
C 0.6125 -0.8887 -1.7492
C 2.0009 -1.0296 -1.1293
H 3.2707 2.0379 -2.6933
H 2.6140 -1.6820 -1.7550
H 1.8351 0.4010 3.3507
C -1.7198 0.0212 -1.6078
C -2.4517 -1.1255 2.0905
H 0.5494 -1.5592 2.5517
H 0.2227 -1.9056 -1.8657
C 2.8033 1.0552 -2.6529
O -0.3862 -2.0247 0.5570
H 0.2196 -1.3505 4.2731
H -0.7296 0.3527 -4.6778
H -2.8618 1.4370 5.6688
H 1.4003 1.4517 -4.2195
C 0.6796 -0.2560 -3.1489
C 0.4775 1.4257 2.0784
S -1.2630 1.6502 1.4990
C -2.4259 0.8666 4.8867
S 2.8730 0.5386 -0.9238
C 0.1003 -0.9007 3.2877
H 1.2400 -0.9421 -3.7952
H -2.4006 0.6511 -1.0388
H -1.1655 -1.1459 -3.8292
H 0.4311 1.0247 4.1976
H 0.8341 2.4306 2.3030
C -1.3508 -0.6170 2.9639
C -0.3768 -0.1230 -0.8720
C 0.7503 0.5103 3.2925
H 0.8020 1.8345 -2.6147
H 3.4134 0.3686 -3.2444
C -0.7305 -0.1449 -3.7089
C -0.6647 -0.8462 0.4324
H -2.1716 -0.9733 -1.7320
SMILES: C#C[C@]12CCCS[C@]1(C(=O)[C@@H]1COC[C@H]3CCSC[C@H]31)C2